# Deprotonation enthalpies, calculated (isolated molecules, 298.15 K, machine-learned potential, ±3 kJ/mol)

## CS(=O)(=O)c1cccc(C(=O)NCO)c1

ion formed: atom; deprotonation enthalpy (kJ/mol)
CS(=O)(=O)c1cccc(C(=O)[N-]CO)c1: N; 1416
CS(=O)(=O)c1cccc(C(=O)NC[O-])c1: O; 1474
[CH2-]S(=O)(=O)c1cccc(C(=O)NCO)c1: C; 1491

## C#CC1Nc2nc(C(Oc3ncncn3)B(O)O)nnc21

C#CC1[N-]c2nc(C(Oc3ncncn3)B(O)O)nnc21: N; 1349
C#CC1Nc2nc(C(Oc3ncncn3)B([O-])O)nnc21: O; 1467
[C-]#CC1Nc2nc(C(Oc3ncncn3)B(O)O)nnc21: C; 1480

## CC(=O)CC(N)CCN

CC(=O)[CH-]C(N)CCN: C; 1507
[CH2-]C(=O)CC(N)CCN: C; 1508
CC(=O)CC([NH-])CCN: N; 1599
CC(=O)CC(N)CC[NH-]: N; 1601

## O=C(Nc1ncncc1C#CO)NC1CCc2ccccc21

O=C(Nc1ncncc1C#C[O-])NC1CCc2ccccc21: O; 1278
O=C([N-]c1ncncc1C#CO)NC1CCc2ccccc21: N; 1428

## NC(=O)COC(=O)c1cccc(N)c1

[NH-]C(=O)COC(=O)c1cccc(N)c1: N; 1479
[NH-]c1cccc(C(=O)OCC(N)=O)c1: N; 1484
NC(=O)[CH-]OC(=O)c1cccc(N)c1: C; 1533